Reaction enthalpies from bond strengths (calculated, isolated molecules, 298.15 K, bond dissociation enthalpies in kJ/mol, ±1.9 kJ/mol)

OCCC(F)CCl + Br (hydrogen bromide) → OCBr + CC(F)CCl
Broken: C-C in OCCC(F)CCl 369.9, Br-H in Br (hydrogen bromide) 364.7
Formed: C-Br in OCBr 287.5, C-H in CC(F)CCl 433.9
ΔH = 734.6 - 721.4 = 13.2 kJ/mol